## Computed heats of reaction (isolated molecules, 298.15 K, ±0.8 kcal/mol)

| reaction | type | heat of reaction (kcal/mol) | ΔG (kcal/mol) |
| --- | --- | --- | --- |
| C[Si](C)(C)CC(O)(O)c1ccc(F)cc1 + chlorine, ClCl → C[Si](C)(C)C(Cl)C(O)(O)c1ccc(F)cc1 + hydrogen chloride, Cl | chlorination of a saturated carbon | -28.8 | -27.8 |
| C[Si](C)(C)CC(O)(O)c1ccc(F)cc1 + methane, C → CC(O)(O)c1ccc(F)cc1 + C[Si](C)(C)C | exchange of groups with methane | 1.0 | -0.9 |
| C[Si](C)(C)CC(O)(O)c1ccc(F)cc1 + chlorine, ClCl → C[Si](C)(C)CC(O)(O)c1ccc(F)cc1Cl + hydrogen chloride, Cl | chlorination of the aromatic ring | -25.7 | -24.7 |
| C[Si](C)(C)CC(O)(O)c1ccc(F)cc1 → C[Si](C)(C)C=C(O)c1ccc(F)cc1 + water, O | loss of water | 13.1 | 0.6 |
| C[Si](C)(C)CC(O)(O)c1ccc(F)cc1 + methane, C → C[Si](C)(C)CC(O)O + Cc1ccc(F)cc1 | exchange of groups with methane | 6.4 | 2.2 |
| C[Si](C)(C)CC(O)(O)c1ccc(F)cc1 + chlorine, ClCl → C[Si](C)(CCl)CC(O)(O)c1ccc(F)cc1 + hydrogen chloride, Cl | chlorination of a saturated carbon | -27.3 | -26.3 |
| C[Si](C)(C)CC(O)(O)c1ccc(F)cc1 + chlorine, ClCl → C[Si](C)(C)CC(O)(O)c1ccc(F)c(Cl)c1 + hydrogen chloride, Cl | chlorination of the aromatic ring | -26.8 | -26.0 |
| C[Si](C)(C)CC(O)(O)c1ccc(F)cc1 + nitric acid, O[N+](=O)[O-] → C[Si](C)(C)CC(O)(O)c1ccc(F)c([N+](=O)[O-])c1 + water, O | nitration of the aromatic ring with nitric acid | -23.3 | -21.8 |
| Cc1ccc(C(O)(O)CF)cc1 + chlorine, ClCl → Cc1ccc(C(O)(O)C(F)Cl)cc1 + hydrogen chloride, Cl | chlorination of a saturated carbon | -29.2 | -28.5 |
| Cc1ccc(C(O)(O)CF)cc1 + nitric acid, O[N+](=O)[O-] → Cc1ccc(C(O)(O)CF)cc1[N+](=O)[O-] + water, O | nitration of the aromatic ring with nitric acid | -28.2 | -25.9 |
| Cc1ccc(C(O)(O)CF)cc1 + chlorine, ClCl → OC(O)(CF)c1ccc(CCl)cc1 + hydrogen chloride, Cl | chlorination of a saturated carbon | -27.0 | -25.9 |
| Cc1ccc(C(O)(O)CF)cc1 + chlorine, ClCl → Cc1ccc(C(O)(O)CF)cc1Cl + hydrogen chloride, Cl | chlorination of the aromatic ring | -30.1 | -28.8 |
| Cc1ccc(C(O)(O)CF)cc1 + nitric acid, O[N+](=O)[O-] → Cc1ccc(C(O)(O)CF)c([N+](=O)[O-])c1 + water, O | nitration of the aromatic ring with nitric acid | -25.0 | -23.3 |
| Cc1ccc(C(O)(O)CF)cc1 → Cc1ccc(C(O)=CF)cc1 + water, O | loss of water | 15.6 | 4.0 |
| Cc1ccc(C(O)(O)CF)cc1 + methane, C → Cc1ccc(C)cc1 + OC(O)CF | exchange of groups with methane | 7.5 | 4.7 |
| Cc1ccc(C(O)(O)CF)cc1 + chlorine, ClCl → Cc1ccc(C(O)(O)CF)c(Cl)c1 + hydrogen chloride, Cl | chlorination of the aromatic ring | -25.8 | -25.1 |